## Computed conformers (gas phase, atoms numbered as in the SMILES, hydrogens last, ±0.4 kJ/mol)

### C=C[C@H](N/C=C/SC)c1ccc([N+](=O)[O-])cc1

conformer,shape,energy above the lowest (kJ/mol)
1,C1-C2-C3-N4 -119°; C2-C3-N4-C5 165°; C3-N4-C5-C6 14°; C5-C6-S7-C8 -115°; C2-C3-C9-C10 -84°,0.0
2,C1-C2-C3-N4 -133°; C2-C3-N4-C5 78°; C3-N4-C5-C6 -13°; C5-C6-S7-C8 114°; C2-C3-C9-C10 -107°,7.9
3,C1-C2-C3-N4 -118°; C2-C3-N4-C5 176°; C3-N4-C5-C6 -150°; C5-C6-S7-C8 111°; C2-C3-C9-C10 81°,8.2
4,C1-C2-C3-N4 2°; C2-C3-N4-C5 71°; C3-N4-C5-C6 -153°; C5-C6-S7-C8 -115°; C2-C3-C9-C10 31°,10.5
5,C1-C2-C3-N4 -118°; C2-C3-N4-C5 -64°; C3-N4-C5-C6 144°; C5-C6-S7-C8 121°; C2-C3-C9-C10 162°,11.4

### C=C[C@H](N/C=C\SC)c1ccc([N+](=O)[O-])cc1

conformer,shape,energy above the lowest (kJ/mol)
1,C1-C2-C3-N4 -120°; C2-C3-N4-C5 177°; C3-N4-C5-C6 -148°; C5-C6-S7-C8 -95°; C2-C3-C9-C10 81°,0.0
2,C1-C2-C3-N4 11°; C2-C3-N4-C5 177°; C3-N4-C5-C6 -146°; C5-C6-S7-C8 127°; C2-C3-C9-C10 -106°,0.6
3,C1-C2-C3-N4 10°; C2-C3-N4-C5 179°; C3-N4-C5-C6 -151°; C5-C6-S7-C8 -81°; C2-C3-C9-C10 66°,1.2
4,C1-C2-C3-N4 -119°; C2-C3-N4-C5 -65°; C3-N4-C5-C6 152°; C5-C6-S7-C8 81°; C2-C3-C9-C10 164°,3.7
5,C1-C2-C3-N4 -118°; C2-C3-N4-C5 -64°; C3-N4-C5-C6 148°; C5-C6-S7-C8 94°; C2-C3-C9-C10 163°,3.8

### CC(C)(C)CC(=O)SCCc1ccccc1

conformer,shape,energy above the lowest (kJ/mol)
1,C1-C2-C5-C6 178°; C2-C5-C6-O7 75°; C5-C6-S8-C9 175°; C6-S8-C9-C10 -109°; S8-C9-C10-C11 59°,0.0
2,C1-C2-C5-C6 67°; C2-C5-C6-O7 -70°; C5-C6-S8-C9 -177°; C6-S8-C9-C10 78°; S8-C9-C10-C11 -176°,3.0
3,C1-C2-C5-C6 69°; C2-C5-C6-O7 -67°; C5-C6-S8-C9 -176°; C6-S8-C9-C10 79°; S8-C9-C10-C11 -176°,3.1
4,C1-C2-C5-C6 67°; C2-C5-C6-O7 -69°; C5-C6-S8-C9 -179°; C6-S8-C9-C10 -80°; S8-C9-C10-C11 174°,3.8
5,C1-C2-C5-C6 56°; C2-C5-C6-O7 -81°; C5-C6-S8-C9 -179°; C6-S8-C9-C10 76°; S8-C9-C10-C11 57°,5.5

### C[P@](CCl)[C@H]1SCC[C@H]1Oc1ncc[nH]1

conformer,shape,energy above the lowest (kJ/mol)
1,C1-P2-C3-Cl4 -54°; C1-P2-C5-S6 157°; C8-C9-O10-C11 -164°; C9-O10-C11-N12 -5°,0.0
2,C1-P2-C3-Cl4 142°; C1-P2-C5-S6 57°; C8-C9-O10-C11 -81°; C9-O10-C11-N12 10°,2.7
3,C1-P2-C3-Cl4 -54°; C1-P2-C5-S6 155°; C8-C9-O10-C11 -77°; C9-O10-C11-N12 0°,4.0
4,C1-P2-C3-Cl4 72°; C1-P2-C5-S6 160°; C8-C9-O10-C11 -164°; C9-O10-C11-N12 -4°,6.7
5,C1-P2-C3-Cl4 73°; C1-P2-C5-S6 173°; C8-C9-O10-C11 -84°; C9-O10-C11-N12 0°,8.4

### C[P@](CCl)[C@H]1SCC[C@@H]1Oc1ncc[nH]1

conformer,shape,energy above the lowest (kJ/mol)
1,C1-P2-C3-Cl4 -53°; C1-P2-C5-S6 158°; C8-C9-O10-C11 168°; C9-O10-C11-N12 -11°,0.0
2,C1-P2-C3-Cl4 73°; C1-P2-C5-S6 160°; C8-C9-O10-C11 168°; C9-O10-C11-N12 -6°,8.1
3,C1-P2-C3-Cl4 71°; C1-P2-C5-S6 -82°; C8-C9-O10-C11 166°; C9-O10-C11-N12 -3°,14.0
4,C1-P2-C3-Cl4 -52°; C1-P2-C5-S6 162°; C8-C9-O10-C11 131°; C9-O10-C11-N12 -5°,14.6

### CCO[C@H]1CC[C@H]2CCC[C@H]2[C@@H](N(C)CF)C1

conformer,shape,energy above the lowest (kJ/mol)
1,C1-C2-O3-C4 -172°; C2-O3-C4-C5 162°; C11-C12-N13-C14 -76°; C12-N13-C15-F16 -80°,0.0
2,C1-C2-O3-C4 176°; C2-O3-C4-C5 155°; C11-C12-N13-C14 92°; C12-N13-C15-F16 -68°,4.2
3,C1-C2-O3-C4 174°; C2-O3-C4-C5 67°; C11-C12-N13-C14 79°; C12-N13-C15-F16 79°,7.4
4,C1-C2-O3-C4 -84°; C2-O3-C4-C5 155°; C11-C12-N13-C14 92°; C12-N13-C15-F16 -68°,8.3
5,C1-C2-O3-C4 175°; C2-O3-C4-C5 68°; C11-C12-N13-C14 93°; C12-N13-C15-F16 -69°,8.9